Relaxed molecules: computed positions (Å); atoms in the order of the SMILES, hydrogens last

COC[C@@H](CO)c1ccccc1

C1: at (1.595, 3.309, 0.859)
O2: at (1.612, 1.909, 1.032)
C3: at (0.657, 1.271, 0.202)
C4: at (0.699, -0.232, 0.429)
C5: at (0.464, -0.595, 1.898)
O6: at (1.563, -0.279, 2.725)
C7: at (-0.307, -0.900, -0.476)
C8: at (-1.679, -0.718, -0.287)
C9: at (-2.600, -1.335, -1.125)
C10: at (-2.164, -2.139, -2.173)
C11: at (-0.801, -2.325, -2.371)
C12: at (0.118, -1.710, -1.528)
H13: at (2.359, 3.729, 1.506)
H14: at (0.621, 3.726, 1.130)
H15: at (1.815, 3.573, -0.179)
H16: at (0.868, 1.501, -0.849)
H17: at (-0.345, 1.658, 0.432)
H18: at (1.697, -0.588, 0.165)
H19: at (-0.449, -0.101, 2.254)
H20: at (0.309, -1.669, 1.982)
H21: at (1.817, 0.624, 2.509)
H22: at (-2.035, -0.095, 0.523)
H23: at (-3.658, -1.186, -0.962)
H24: at (-2.880, -2.616, -2.827)
H25: at (-0.451, -2.950, -3.182)
H26: at (1.178, -1.861, -1.685)

Aromatic bonds: C7:C8, C7:C12, C8:C9, C9:C10, C10:C11, C11:C12

Angles: C1–O2–C3 112°, O2–C3–C4 110°, C3–C4–C5 112°, C3–C4–C7 109°, C5–C4–C7 112°, C4–C5–O6 113°, C4–C7–C8 121°, C4–C7–C12 120°, C8–C7–C12 119°, C7–C8–C9 121°, C8–C9–C10 120°, C9–C10–C11 119°, C10–C11–C12 120°, C7–C12–C11 121°

C4 [C@@H]: H18, C5, C7 clockwise seen from C3

FCOC[SiH3]

F1: at (1.381, 2.086, -0.853)
C2: at (0.092, 1.962, -0.366)
O3: at (-0.034, 0.833, 0.400)
C4: at (0.047, -0.378, -0.359)
Si5: at (-0.228, -1.822, 0.814)
H6: at (-0.565, 1.936, -1.239)
H7: at (-0.105, 2.817, 0.274)
H8: at (-0.714, -0.372, -1.149)
H9: at (1.022, -0.454, -0.843)
H10: at (-0.163, -3.066, 0.023)
H11: at (0.820, -1.836, 1.850)
H12: at (-1.553, -1.708, 1.449)

Angles: F1–C2–O3 111°, C2–O3–C4 113°, O3–C4–Si5 108°

CSCC(=O)C(=O)COc1ccccc1

C1: at (0.301, -2.552, -0.220)
S2: at (0.301, -1.788, 1.411)
C3: at (2.079, -1.522, 1.622)
C4: at (2.469, -0.527, 0.577)
O5: at (3.104, -0.787, -0.420)
C6: at (1.990, 0.915, 0.793)
O7: at (2.015, 1.410, 1.895)
C8: at (1.618, 1.677, -0.467)
O9: at (0.692, 0.950, -1.247)
C10: at (-0.617, 0.948, -0.840)
C11: at (-1.492, 0.257, -1.676)
C12: at (-2.837, 0.180, -1.354)
C13: at (-3.322, 0.796, -0.202)
C14: at (-2.443, 1.485, 0.620)
C15: at (-1.086, 1.565, 0.314)
H16: at (-0.741, -2.747, -0.460)
H17: at (0.718, -1.882, -0.970)
H18: at (0.854, -3.489, -0.205)
H19: at (2.204, -1.103, 2.619)
H20: at (2.642, -2.445, 1.509)
H21: at (2.510, 1.775, -1.084)
H22: at (1.246, 2.665, -0.197)
H23: at (-1.096, -0.209, -2.568)
H24: at (-3.510, -0.357, -2.008)
H25: at (-4.372, 0.738, 0.047)
H26: at (-2.806, 1.963, 1.519)
H27: at (-0.423, 2.085, 0.989)

Double bonds: C4=O5, C6=O7
Aromatic bonds: C10:C11, C10:C15, C11:C12, C12:C13, C13:C14, C14:C15

Angles: C1–S2–C3 100°, S2–C3–C4 106°, C3–C4–O5 125°, C3–C4–C6 116°, O5–C4–C6 119°, C4–C6–O7 120°, C4–C6–C8 116°, O7–C6–C8 124°, C6–C8–O9 111°, C8–O9–C10 118°, O9–C10–C11 115°, O9–C10–C15 125°, C11–C10–C15 120°, C10–C11–C12 120°, C11–C12–C13 120°, C12–C13–C14 119°, C13–C14–C15 121°, C10–C15–C14 119°

COCOCc1ccc([N+](=O)[O-])cc1

C1: at (-0.044, 0.572, 4.004)
O2: at (-0.260, -0.780, 3.634)
C3: at (-1.317, -0.924, 2.741)
O4: at (-1.065, -0.353, 1.486)
C5: at (-0.009, -0.997, 0.806)
C6: at (0.159, -0.403, -0.563)
C7: at (-0.771, 0.490, -1.090)
C8: at (-0.599, 1.012, -2.367)
C9: at (0.511, 0.626, -3.099)
N10: at (0.700, 1.174, -4.447)
O11: at (1.703, 0.839, -5.060)
O12: at (-0.157, 1.934, -4.876)
C13: at (1.454, -0.262, -2.601)
C14: at (1.269, -0.769, -1.326)
H15: at (0.223, 1.182, 3.142)
H16: at (-0.940, 0.990, 4.471)
H17: at (0.770, 0.575, 4.722)
H18: at (-1.480, -2.000, 2.645)
H19: at (-2.216, -0.424, 3.108)
H20: at (-0.228, -2.068, 0.717)
H21: at (0.924, -0.900, 1.368)
H22: at (-1.623, 0.777, -0.496)
H23: at (-1.305, 1.705, -2.795)
H24: at (2.305, -0.533, -3.205)
H25: at (1.997, -1.458, -0.917)

Double bond: N10=O11
Aromatic bonds: C6:C7, C6:C14, C7:C8, C8:C9, C9:C13, C13:C14

Angles: C1–O2–C3 112°, O2–C3–O4 113°, C3–O4–C5 112°, O4–C5–C6 110°, C5–C6–C7 122°, C5–C6–C14 119°, C7–C6–C14 119°, C6–C7–C8 120°, C7–C8–C9 119°, C8–C9–N10 119°, C8–C9–C13 122°, N10–C9–C13 119°, C9–N10–O11 118°, C9–N10–O12 118°, O11–N10–O12 125°, C9–C13–C14 118°, C6–C14–C13 121°